Reaction enthalpies from bond strengths (computed, gas phase, 298.15 K, bond dissociation enthalpies in kJ/mol, ±2 kJ/mol)

C=CC(O)OC(=O)CCC#N + C (methane) → CC(=O)CCC#N + C=CC(O)O
Broken: C-O in C=CC(O)OC(=O)CCC#N 422, C-H in C (methane) 438
Formed: C-C in CC(=O)CCC#N 360, O-H in C=CC(O)O 445
ΔH = 860 - 805 = 55 kJ/mol